Computed geometry (gas phase, Å, at the energy minimum)

**CCO[C@@]12CCC[C@@H]1CC[C@@H]1NCOC[C@@H]12, C13H23NO2**

Rotational constants (GHz): 0.679, 0.467, 0.402

39
C13H23NO2
H -2.276 -0.499 -1.225
H 1.298 -1.372 -1.745
O -1.685 0.441 2.659
C 2.160 -0.853 0.140
H -1.442 1.449 -2.363
C -0.473 0.458 0.574
C -0.491 0.725 3.376
H -1.404 -3.116 -1.643
H 0.226 -2.658 0.777
H -0.439 3.429 -3.519
H -0.662 2.554 -1.226
C -1.303 -0.953 -1.414
C 0.799 0.872 1.335
H 0.329 1.922 -4.043
H 1.151 2.976 -2.890
N 0.476 1.481 2.632
O 0.399 0.822 -1.655
H -2.343 -0.553 1.034
H 0.107 2.412 2.477
H -0.794 1.288 4.253
H -1.042 1.368 0.363
C -0.477 1.861 -2.052
C -0.133 -0.182 -0.786
H 2.721 -0.083 -0.394
H 0.743 -3.413 -0.710
H -0.939 -1.283 1.823
C 0.963 -1.254 -0.711
H 1.318 1.632 0.746
C 0.236 -2.538 -0.306
C 1.754 -0.304 1.503
C -1.388 -0.336 1.508
H 2.629 0.036 2.056
H 1.291 -1.090 2.103
H -0.037 -0.220 3.691
H -1.937 -2.562 -0.076
C 0.181 2.592 -3.198
C -1.201 -2.389 -0.859
H -1.142 -0.953 -2.494
H 2.829 -1.708 0.259

**CCO[C@@]12CCC[C@@H]1CC[C@H]1NCOC[C@H]12, C13H23NO2**

Rotational constants (GHz): 0.743, 0.489, 0.343

39
C13H23NO2
C -0.948 -1.023 -1.445
H -3.635 -0.553 2.263
H -1.242 -2.028 -1.148
C -1.942 -1.424 1.277
H 4.040 -0.271 -0.340
H 2.772 1.525 -1.617
C 3.302 0.099 1.515
H 3.275 1.201 1.484
H -3.049 -0.609 -1.809
H 0.235 -0.317 2.449
O 2.244 -0.346 2.320
H -0.647 1.978 -0.011
O -1.570 -0.165 0.747
C -0.536 -0.163 -0.248
H 1.988 1.980 -0.115
H 1.978 -0.776 -1.418
H -3.124 -2.108 2.934
C 0.997 0.044 1.766
H 0.551 2.602 -2.036
H -1.058 -2.019 1.527
C 0.610 1.563 -1.706
H 0.862 -1.637 0.485
H -2.031 -0.314 -3.202
N 3.221 -0.512 0.203
C 1.918 1.306 -0.971
H 0.573 0.951 -2.612
C -2.772 -1.167 2.513
C -1.902 1.237 -1.643
H -2.526 -1.990 0.544
C -0.601 1.255 -0.829
C -2.078 -0.227 -2.118
H 0.929 1.138 1.739
C 0.813 -0.551 0.371
H -2.740 1.531 -1.015
H -2.186 -0.645 3.266
C 2.000 -0.153 -0.519
H -0.096 -1.133 -2.115
H 4.226 -0.218 1.991
H -1.851 1.938 -2.476

**CCO[C@@]12CCC[C@H]1CC[C@@H]1NCOC[C@@H]12, C13H23NO2**

Rotational constants (GHz): 0.777, 0.423, 0.387

39
C13H23NO2
H 2.247 0.450 -1.797
H -2.001 2.628 0.235
H 1.313 3.127 1.153
C 0.118 -0.634 -0.215
C -1.213 -0.502 -0.959
H 1.687 -1.018 1.850
C 1.254 3.390 -0.832
H -0.252 1.548 1.478
H 0.487 3.522 -1.600
C -1.402 1.875 -0.277
O -0.254 -1.028 1.116
C 0.873 0.691 -0.136
H -0.322 -3.372 -2.033
C 0.756 -1.803 -0.961
C 1.496 1.157 -1.449
H -1.268 2.227 -1.303
H -2.328 -2.099 -1.938
H 0.982 -2.617 1.594
H 1.832 4.305 -0.741
C -2.118 0.525 -0.308
N 0.615 3.101 0.421
H 1.711 0.580 0.561
O 2.168 2.392 -1.267
H -0.396 -3.520 -0.289
C -0.050 1.791 0.434
H -2.292 -2.201 -0.183
C -0.407 -2.804 -1.109
H 0.993 -2.056 4.008
H 0.060 -0.587 3.684
C 0.256 -1.603 3.346
H -3.058 0.610 -0.856
C 0.761 -1.596 1.922
H -0.970 -0.150 -1.968
C -1.701 -1.949 -1.061
H -2.358 0.202 0.707
H 1.080 -1.456 -1.943
H -0.670 -2.172 3.414
H 1.630 -2.221 -0.462
H 0.739 1.266 -2.236

**CC(C)[C@@H]1C[C@@H](C)CO1, C8H16O**

Rotational constants (GHz): 3.290, 0.985, 0.808

25
C8H16O
C 0.273 1.009 -1.449
C 1.438 0.794 -2.406
C -0.933 -1.386 2.790
H 0.041 0.515 2.617
H 1.107 -1.948 1.229
H 2.382 0.748 -1.870
C -1.047 1.068 -2.210
H 1.488 1.602 -3.136
H -1.150 1.145 0.757
H -0.371 -1.724 3.662
H 1.310 -0.143 -2.952
C -0.152 -0.358 1.992
H -1.153 -2.259 2.174
O 1.459 -0.134 0.302
C 0.220 -0.083 -0.399
H 0.068 -1.051 -0.901
H 0.421 1.954 -0.916
C 1.189 -0.880 1.473
H -1.889 1.284 -1.553
H -1.737 -0.493 0.483
H -1.879 -0.976 3.140
C -0.846 0.100 0.693
H -1.012 1.840 -2.977
H -1.243 0.115 -2.707
H 2.016 -0.740 2.166

**CC(C)[C@@H]1C[C@H](C)CO1, C8H16O**

Rotational constants (GHz): 3.305, 0.980, 0.805

25
C8H16O
H -1.999 1.272 -3.326
H -1.349 2.366 -2.103
H 2.671 -0.972 1.130
H -0.772 -1.554 2.575
H 2.467 0.770 0.924
H 0.574 -1.506 -0.163
O -1.290 -0.734 0.258
H -2.660 -0.722 -1.273
C -1.908 -0.064 -0.836
C 0.360 0.529 -0.839
C -1.129 1.482 -2.703
H 0.658 -1.187 3.551
H 1.337 0.467 -1.314
H -0.296 1.721 -3.364
H 0.769 -2.341 2.223
H 0.200 0.644 1.928
H 0.263 1.512 -0.368
H -0.566 -0.571 -2.422
H -2.409 0.841 -0.473
C 0.305 -1.406 2.543
C -0.796 0.304 -1.808
C 0.134 -0.565 0.195
C 2.184 -0.084 1.539
H 2.579 0.077 2.541
C 0.673 -0.281 1.585

**C#Cc1cccc(/C=C/C(N)=O)c1, C11H9NO**

Rotational constants (GHz): 1.607, 0.367, 0.299

22
C11H9NO
C 0.768 0.637 -0.163
H -2.422 1.571 0.459
C -1.245 -0.791 0.298
H -2.302 -0.775 0.541
C -0.594 0.506 0.118
C 1.347 1.895 -0.321
H -1.407 3.807 0.183
H 1.011 4.017 -0.315
C 3.924 2.106 -0.847
H -1.353 -5.242 0.345
C -1.504 -3.215 0.420
C 2.745 2.010 -0.606
N -0.828 -4.389 0.282
C -0.796 2.922 0.084
O -2.684 -3.177 0.719
H 0.369 -2.127 -0.042
C -1.367 1.664 0.239
H 4.960 2.191 -1.059
C 0.556 3.044 -0.195
H 1.398 -0.236 -0.258
C -0.679 -1.999 0.197
H 0.105 -4.417 -0.079